Geometry and vibrations, computed (gas phase, Å, at the energy minimum)

**NNc1cc(N[C@H]2CCN[C@H]3CCCC[C@H]3C2)n[nH]1, C13H24N6**

43
C13H24N6
H 4.846 -2.219 3.992
C -2.337 -1.739 -0.197
C -1.253 3.290 -1.294
C -3.111 -0.475 0.181
C -1.964 0.869 -1.544
H 1.461 1.152 -1.104
C 0.421 1.450 -0.956
H -2.957 1.542 0.108
C 1.808 -2.092 1.362
N 4.227 -2.196 2.068
H -2.578 0.212 -2.178
H -0.432 -2.647 -0.064
H -2.678 -2.542 0.457
H 3.304 0.147 3.024
N -2.384 0.748 -0.145
C 2.950 -1.635 1.986
H -0.514 -1.624 -2.194
N 4.982 -1.671 3.150
N 2.678 -0.425 2.491
H -3.281 -0.467 1.258
C -0.487 0.468 -1.699
N -0.457 -1.008 1.174
C 0.207 2.878 -1.445
H -1.942 2.346 -3.095
C -0.815 -1.624 -0.097
H 0.854 3.566 -0.898
H 0.894 -1.114 -1.288
H -0.256 0.579 -2.766
H -1.412 4.297 -1.683
H -2.583 -2.037 -1.217
C -0.191 -0.998 -1.356
H -4.096 -0.517 -0.305
H 1.673 -3.029 0.853
C 0.876 -1.039 1.555
C -2.162 2.306 -2.025
N 1.398 -0.023 2.230
H -1.508 3.316 -0.231
H 5.957 -1.706 2.893
H 4.181 -3.205 2.056
H 0.488 2.947 -2.501
H 0.238 1.404 0.117
H -0.832 -0.069 1.234
H -3.213 2.584 -1.907

Frequencies (harmonic, cm-1): 27, 47, 59, 80, 114, 124, 156, 169, 188, 227, 247, 270, 282, 298, 303, 340, 358, 383, 398, 402, 443, 479, 499, 509, 517, 601, 616, 637, 682, 693, 700, 741, 749, 756, 770, 786, 819, 834, 854, 865, 870, 910, 932, 939, 954, 971, 991, 995, 1009, 1045, 1048, 1058, 1079, 1085, 1102, 1109, 1127, 1139, 1161, 1168, 1174, 1192, 1215, 1227, 1242, 1266, 1274, 1289, 1301, 1308, 1316, 1320, 1331, 1344, 1359, 1367, 1372, 1384, 1387, 1388, 1397, 1403, 1406, 1408, 1422, 1457, 1480, 1481, 1486, 1493, 1496, 1501, 1511, 1512, 1520, 1551, 1599, 1628, 1686, 2955, 2957, 2981, 3008, 3009, 3021, 3030, 3030, 3042, 3048, 3055, 3063, 3067, 3072, 3079, 3092, 3101, 3264, 3472, 3521, 3526, 3538, 3597, 3707
Zero-point energy: 242.2 kcal/mol
Entropy at 298.15 K (vibrations below 60 cm^-1 counted as 60): 552.8 J/(mol K)
Rotational constants (GHz): 0.715, 0.212, 0.184

**NNc1cc(N[C@H]2CCN[C@H]3CCCC[C@@H]3C2)n[nH]1, C13H24N6**

43
C13H24N6
C -1.250 -0.869 2.471
C 1.314 -0.956 0.497
C 0.236 -0.917 -0.593
C 1.526 1.533 -3.185
C 0.958 -1.776 1.730
H -1.581 -0.634 4.578
H -4.693 1.045 2.139
H -3.287 0.636 0.128
N 2.378 -0.392 -2.305
C -1.579 -0.183 1.139
N 4.739 1.562 -4.949
H -1.374 -2.096 0.189
H 5.286 2.236 -4.425
H 2.231 -1.334 0.049
C -3.619 0.886 2.248
H 5.022 1.596 -5.916
C -1.814 -0.092 3.657
C -1.188 -1.049 -0.064
N 3.189 0.107 -3.286
C -3.311 0.151 3.545
N 0.184 -1.000 2.695
H -0.544 0.600 -1.764
H 0.873 2.370 -3.354
H -3.842 -0.806 3.552
H -1.746 -1.858 2.438
H -1.867 -0.831 -0.896
C 2.711 1.239 -3.824
H 0.461 -2.716 1.444
H 3.156 2.860 -4.900
H 0.412 -1.757 -1.275
N 3.354 1.870 -4.890
N 0.334 0.338 -1.343
H -1.286 0.864 3.710
C -3.082 0.103 1.060
H -3.149 1.874 2.275
H -3.613 -0.854 0.992
H 1.884 -2.055 2.233
H 0.318 -1.394 3.617
C 1.377 0.474 -2.251
H 1.512 0.064 0.827
H -3.665 0.718 4.406
H -1.033 0.766 1.105
H 4.067 -0.323 -3.503

Frequencies (harmonic, cm-1): 23, 41, 45, 73, 86, 112, 120, 173, 183, 234, 263, 284, 297, 300, 320, 330, 351, 362, 396, 402, 435, 472, 487, 494, 522, 531, 553, 592, 618, 656, 689, 691, 746, 759, 772, 788, 798, 835, 850, 871, 895, 904, 936, 972, 976, 982, 995, 1001, 1014, 1045, 1058, 1076, 1093, 1099, 1105, 1125, 1129, 1144, 1153, 1159, 1188, 1196, 1210, 1226, 1237, 1248, 1273, 1278, 1298, 1304, 1314, 1326, 1333, 1340, 1352, 1363, 1373, 1376, 1382, 1389, 1393, 1397, 1408, 1413, 1424, 1431, 1483, 1487, 1489, 1493, 1494, 1505, 1507, 1514, 1521, 1557, 1592, 1632, 1687, 2880, 2945, 2983, 2999, 3007, 3017, 3020, 3022, 3025, 3056, 3057, 3062, 3064, 3073, 3076, 3080, 3116, 3262, 3474, 3523, 3542, 3571, 3597, 3707
Zero-point energy: 241.6 kcal/mol
Entropy at 298.15 K (vibrations below 60 cm^-1 counted as 60): 561.6 J/(mol K)
Rotational constants (GHz): 1.015, 0.144, 0.133

**NNc1cc(N[C@H]2CCN[C@@H]3CCCC[C@H]3C2)n[nH]1, C13H24N6**

43
C13H24N6
C -2.850 -3.977 -1.045
H -0.868 -0.279 -2.033
H 0.120 1.739 -2.787
C -3.086 -2.909 -0.208
H 3.959 1.519 1.605
C -0.735 0.495 -1.275
C -0.110 0.749 1.201
C 0.321 1.495 -1.743
N -1.592 -1.026 0.476
H 0.377 -0.885 -0.076
H 4.306 3.901 1.088
H 0.627 3.480 0.911
N -3.688 -5.015 -1.454
N -1.605 -3.845 -1.526
H -0.086 0.152 2.115
H -2.420 -0.485 0.669
H 1.316 1.046 -1.724
C 1.238 1.444 1.012
C 1.137 2.771 0.248
N 0.353 2.743 -0.988
H 1.882 0.771 0.432
H 3.080 2.620 -0.651
C 1.954 1.688 2.342
H -0.596 3.028 -0.795
H -3.976 -2.696 0.357
H 2.792 4.321 1.868
C -1.878 -2.168 -0.260
C 2.536 3.323 -0.012
H 1.357 2.379 2.948
H 2.015 0.751 2.899
H 2.445 4.255 -0.569
N -2.968 -6.135 -1.947
H 3.833 2.455 3.084
H -3.547 -6.597 -2.632
H -4.359 -5.244 -0.735
C 3.297 3.539 1.292
H -0.905 1.494 1.332
H -2.758 -6.791 -1.203
H -1.690 1.030 -1.196
H -1.141 -4.479 -2.146
C -0.462 -0.199 0.059
N -0.978 -2.722 -1.059
C 3.349 2.264 2.125

Frequencies (harmonic, cm-1): 26, 39, 49, 83, 99, 110, 136, 181, 197, 214, 222, 276, 287, 297, 308, 328, 332, 366, 385, 410, 429, 451, 486, 497, 505, 555, 573, 588, 615, 652, 687, 688, 731, 744, 768, 788, 813, 820, 849, 852, 878, 894, 938, 950, 972, 983, 993, 998, 1041, 1045, 1058, 1070, 1088, 1098, 1116, 1122, 1125, 1131, 1140, 1162, 1180, 1198, 1208, 1214, 1241, 1247, 1273, 1286, 1296, 1308, 1309, 1322, 1327, 1342, 1355, 1358, 1373, 1377, 1379, 1385, 1386, 1401, 1405, 1413, 1416, 1436, 1477, 1488, 1491, 1492, 1497, 1503, 1507, 1512, 1519, 1564, 1596, 1632, 1688, 2987, 2988, 2994, 2999, 3010, 3014, 3018, 3021, 3035, 3055, 3063, 3070, 3072, 3076, 3077, 3081, 3089, 3262, 3472, 3539, 3544, 3571, 3597, 3709
Zero-point energy: 241.6 kcal/mol
Entropy at 298.15 K (vibrations below 60 cm^-1 counted as 60): 561.1 J/(mol K)
Rotational constants (GHz): 1.149, 0.134, 0.129

**NNc1cc(N[C@H]2CCN[C@@H]3CCCC[C@@H]3C2)n[nH]1, C13H24N6**

43
C13H24N6
C 1.673 0.626 0.745
H -1.504 -1.058 -2.074
C -2.204 0.951 -1.863
N -2.095 -1.353 4.295
H 1.731 1.260 1.634
H 0.143 0.381 3.445
H -1.800 -0.805 5.091
H -1.774 0.613 -3.940
H -1.779 -0.601 -0.403
C -1.653 1.416 -3.206
N 1.693 -0.760 1.224
H 3.777 0.434 0.479
H 1.919 -1.419 0.491
H -2.213 2.275 -3.580
N -2.651 -2.613 4.639
C 0.575 -1.213 1.915
H 3.108 1.950 -0.132
H -0.447 0.926 0.708
C 0.093 0.084 -1.198
H 3.939 0.473 -1.903
C 2.933 0.349 -1.503
H 0.620 -0.204 -3.234
H 2.435 1.272 -3.254
C -0.079 -0.570 2.996
H 0.236 2.082 -4.035
N 0.029 -2.383 1.618
N -0.980 -2.516 2.529
C -1.076 -1.457 3.347
H 0.449 2.043 -0.311
H -3.256 0.679 -1.952
H -0.070 2.632 -2.401
H 0.577 -0.876 -1.001
H -1.553 -3.337 2.558
N 2.025 1.124 -2.343
H -2.147 1.773 -1.143
H 2.724 -0.729 -1.536
C 0.381 0.998 -0.002
C 2.940 0.874 -0.068
H -3.623 -2.470 4.868
C 0.659 0.629 -2.513
C -1.396 -0.237 -1.358
C -0.179 1.776 -3.071
H -2.181 -3.015 5.441

Frequencies (harmonic, cm-1): 21, 37, 50, 78, 100, 116, 150, 167, 197, 240, 263, 271, 292, 303, 315, 359, 379, 389, 393, 426, 449, 463, 503, 508, 525, 533, 601, 625, 655, 677, 693, 709, 727, 757, 765, 791, 806, 821, 853, 869, 882, 902, 929, 934, 967, 970, 989, 997, 1005, 1031, 1040, 1046, 1069, 1097, 1108, 1116, 1125, 1132, 1152, 1164, 1169, 1192, 1212, 1226, 1235, 1264, 1275, 1277, 1290, 1306, 1321, 1323, 1334, 1347, 1349, 1369, 1370, 1376, 1385, 1390, 1396, 1401, 1408, 1414, 1432, 1447, 1469, 1478, 1488, 1491, 1493, 1496, 1505, 1508, 1512, 1547, 1596, 1628, 1687, 2919, 2969, 3013, 3016, 3022, 3024, 3025, 3037, 3043, 3049, 3066, 3070, 3073, 3073, 3079, 3084, 3092, 3264, 3476, 3541, 3550, 3554, 3597, 3705
Zero-point energy: 242.0 kcal/mol
Entropy at 298.15 K (vibrations below 60 cm^-1 counted as 60): 553.8 J/(mol K)
Rotational constants (GHz): 0.649, 0.220, 0.180

**NNc1cc(O)cc(/C=C/c2nnn[nH]2)c1S(N)(=O)=O, C9H11N7O3S**

31
C9H11N7O3S
C -2.868 0.580 -2.769
N -3.808 -0.550 -4.389
O 0.387 -1.970 -1.653
H -1.174 3.058 2.719
C -0.806 1.357 1.021
N 2.852 -0.596 1.643
N -3.824 1.331 -3.279
H 3.843 0.903 2.535
C 0.009 1.708 2.086
N -4.387 0.595 -4.273
C 1.223 1.070 2.296
C -1.351 0.005 -0.948
C -1.985 0.933 -1.673
N 3.766 -0.107 2.596
C 0.797 -0.327 0.359
H 0.507 -3.297 0.589
C -0.425 0.334 0.150
H -2.211 -1.355 -3.388
H 3.432 -0.344 3.520
H 2.032 -2.813 1.121
H -1.508 -1.038 -1.168
C 1.642 0.067 1.430
S 1.358 -1.664 -0.655
N 1.427 -2.972 0.323
O -0.329 2.677 2.971
O 2.708 -1.377 -1.025
N -2.850 -0.581 -3.447
H 3.332 -0.833 0.786
H 1.825 1.373 3.138
H -1.854 1.992 -1.498
H -1.763 1.841 0.882

Frequencies (harmonic, cm-1): 29, 32, 48, 73, 81, 96, 136, 159, 200, 221, 227, 233, 251, 274, 290, 322, 352, 362, 373, 389, 412, 418, 450, 475, 530, 550, 563, 583, 608, 635, 636, 654, 656, 706, 726, 732, 753, 782, 820, 842, 863, 878, 884, 926, 987, 1002, 1022, 1052, 1069, 1083, 1097, 1110, 1114, 1182, 1200, 1203, 1233, 1255, 1269, 1282, 1321, 1327, 1345, 1361, 1384, 1402, 1450, 1456, 1506, 1553, 1577, 1603, 1638, 1650, 1690, 1708, 3185, 3198, 3224, 3228, 3455, 3497, 3543, 3573, 3620, 3645, 3834
Zero-point energy: 143.5 kcal/mol
Entropy at 298.15 K (vibrations below 60 cm^-1 counted as 60): 572.3 J/(mol K)
Rotational constants (GHz): 0.518, 0.183, 0.141

**NNc1cc(O)on1, C3H5N3O2**

13
C3H5N3O2
C -1.179 0.289 -0.361
N 1.628 0.387 2.101
N 0.424 0.797 1.484
H -2.073 0.791 -0.047
O 0.283 -0.882 -1.569
N 0.975 -0.485 -0.392
H -0.332 0.830 2.147
C -0.960 -0.410 -1.497
H -1.270 -1.188 -3.170
H 1.812 -0.579 1.846
C 0.087 0.204 0.288
O -1.768 -0.687 -2.517
H 2.372 0.932 1.686

Frequencies (harmonic, cm-1): 113, 203, 227, 277, 313, 383, 409, 498, 578, 668, 707, 708, 752, 798, 928, 975, 1019, 1058, 1156, 1207, 1245, 1351, 1377, 1452, 1552, 1581, 1706, 1719, 3296, 3456, 3553, 3610, 3817
Zero-point energy: 61.0 kcal/mol
Entropy at 298.15 K (vibrations below 60 cm^-1 counted as 60): 348.2 J/(mol K)
Rotational constants (GHz): 7.364, 1.282, 1.100